Tautomeric equilibria, computed (gas phase, 298.15 K, ±2 kJ/mol):

| tautomer A | tautomer B | ΔH (A to B) (kJ/mol) | ΔG (A to B) (kJ/mol) |
| --- | --- | --- | --- |
| N#CCNC(=O)OCCN | N#CCN=C(O)OCCN | 72.3 | 70.8 |
| CC(=O)OCOC(=O)c1cccc(C)c1 | C=C(O)OCOC(=O)c1cccc(C)c1 | 104.1 | 109.5 |
| CC(CC(F)F)OC(=O)Cc1ccncc1 | CC(CC(F)F)OC(O)=Cc1ccncc1 | 90.6 | 91.4 |
| CC(CC(F)F)OC(=O)Cc1ccncc1 | CC(CC(F)F)OC(=O)C=C1C=CNC=C1 | 41.2 | 40.6 |
| NC(=O)c1cnsc1Cl | N=C(O)c1cnsc1Cl | 49.7 | 52.1 |
| COc1n[nH]nc1C(O)NN | COc1[nH]nnc1C(O)NN | 16.1 | 18.8 |
| COc1n[nH]nc1C(O)NN | COc1nn[nH]c1C(O)NN | 10.0 | 12.2 |
| N#CC(CC=O)C(=O)NCC1CC1 | N#CC(C=CO)C(O)=NCC1CC1 | 109.6 | 110.0 |
| N#CC(CC=O)C(=O)NCC1CC1 | N#CC(CC=O)=C(O)NCC1CC1 | 55.9 | 56.4 |
| N#CC(CC=O)C(=O)NCC1CC1 | N#CC(CC=O)C(O)=NCC1CC1 | 65.6 | 68.7 |
| N#CC(CC=O)C(=O)NCC1CC1 | N#CC(C=CO)=C(O)NCC1CC1 | 84.0 | 89.6 |
| CP(C)C=CC=CN | CP(C)C=CCC=N | 21.8 | 21.5 |
| CC(=O)NCCC(C)CO | CC(O)=NCCC(C)CO | 48.2 | 54.4 |
| CC(=O)NCCC(C)CO | C=C(O)NCCC(C)CO | 100.4 | 106.6 |